# Vibrations (computed, gas phase, harmonic)

## CCO[C@H]1C[C@H]2CC[C@@H](COc3cnc(C(C)(C)CC)s3)N[C@@H]2C1, C19H32N2O2S

Harmonic vibrations (cm^-1): 10, 14, 25, 30, 44, 53, 63, 86, 107, 121, 132, 149, 194, 198, 210, 222, 224, 236, 254, 260, 273, 281, 298, 313, 324, 341, 350, 357, 381, 421, 434, 442, 461, 485, 497, 502, 527, 553, 556, 574, 638, 656, 666, 675, 741, 779, 785, 810, 813, 822, 829, 832, 839, 868, 893, 917, 919, 931, 952, 962, 963, 981, 1010, 1012, 1024, 1030, 1042, 1059, 1065, 1091, 1094, 1096, 1102, 1119, 1124, 1145, 1155, 1164, 1166, 1183, 1191, 1198, 1217, 1220, 1241, 1244, 1253, 1260, 1262, 1270, 1278, 1302, 1307, 1315, 1322, 1329, 1342, 1347, 1350, 1367, 1368, 1374, 1382, 1393, 1403, 1407, 1416, 1418, 1419, 1422, 1428, 1441, 1481, 1484, 1485, 1489, 1491, 1492, 1494, 1499, 1504, 1504, 1505, 1508, 1509, 1516, 1519, 1534, 1545, 1580, 2932, 2986, 3007, 3013, 3019, 3023, 3024, 3029, 3029, 3038, 3039, 3042, 3046, 3049, 3053, 3057, 3060, 3071, 3087, 3089, 3104, 3107, 3111, 3112, 3114, 3118, 3120, 3125, 3131, 3146, 3236, 3518
Zero-point energy: 310.5 kcal/mol
Entropy at 298.15 K (vibrations below 60 cm^-1 counted as 60): 699.7 J/(mol K)
Rotational constants (GHz): 0.297, 0.134, 0.103

## C[C@H](C(C)(C)CN)[C@]1(NN)C[C@H](Cl)CC[C@@H]1S, C12H26ClN3S

Harmonic vibrations (cm^-1): 54, 63, 79, 99, 121, 162, 177, 184, 190, 204, 217, 235, 260, 269, 288, 289, 298, 312, 318, 340, 356, 360, 370, 373, 386, 397, 414, 432, 456, 490, 517, 553, 571, 660, 699, 713, 754, 777, 790, 818, 863, 873, 893, 899, 928, 941, 946, 958, 972, 982, 994, 1018, 1035, 1051, 1084, 1097, 1102, 1107, 1126, 1140, 1154, 1163, 1181, 1198, 1218, 1232, 1241, 1261, 1287, 1296, 1310, 1315, 1325, 1342, 1351, 1360, 1377, 1378, 1392, 1399, 1402, 1410, 1422, 1442, 1480, 1481, 1488, 1493, 1506, 1507, 1515, 1518, 1522, 1529, 1543, 1659, 1681, 2712, 2976, 3027, 3035, 3044, 3049, 3050, 3052, 3058, 3060, 3092, 3094, 3101, 3108, 3117, 3118, 3124, 3125, 3148, 3159, 3164, 3463, 3495, 3526, 3567, 3616
Zero-point energy: 240.9 kcal/mol
Entropy at 298.15 K (vibrations below 60 cm^-1 counted as 60): 578.9 J/(mol K)
Rotational constants (GHz): 0.572, 0.270, 0.226

## CC(=O)c1csc(-c2ccccc2)n1, C11H9NOS

Harmonic vibrations (cm^-1): 20, 52, 91, 92, 133, 167, 197, 270, 293, 345, 374, 404, 461, 521, 521, 600, 615, 623, 655, 685, 701, 721, 774, 797, 856, 863, 919, 938, 980, 992, 1007, 1010, 1018, 1046, 1052, 1090, 1105, 1174, 1200, 1244, 1270, 1322, 1357, 1360, 1397, 1466, 1476, 1476, 1503, 1530, 1547, 1630, 1651, 1751, 3054, 3125, 3171, 3173, 3188, 3198, 3209, 3216, 3266
Zero-point energy: 108.6 kcal/mol
Entropy at 298.15 K (vibrations below 60 cm^-1 counted as 60): 462.5 J/(mol K)
Rotational constants (GHz): 1.455, 0.345, 0.279

## Oc1ccc2ccc(C(F)(F)F)cc2c1, C11H7F3O

Harmonic vibrations (cm^-1): 21, 78, 125, 138, 200, 270, 293, 297, 362, 375, 401, 439, 444, 476, 477, 539, 584, 607, 630, 640, 677, 730, 773, 786, 790, 812, 846, 858, 920, 957, 974, 979, 985, 1086, 1146, 1161, 1175, 1186, 1206, 1209, 1251, 1282, 1300, 1351, 1386, 1421, 1426, 1482, 1516, 1569, 1634, 1663, 1688, 3165, 3183, 3186, 3203, 3208, 3211, 3837
Zero-point energy: 98.1 kcal/mol
Entropy at 298.15 K (vibrations below 60 cm^-1 counted as 60): 445.3 J/(mol K)
Rotational constants (GHz): 1.538, 0.311, 0.271